# Reaction enthalpies from bond strengths, calculated (gas phase, 298.15 K, bond dissociation enthalpies in kJ/mol, ±3 kJ/mol)

Nc1ccc(NC(=S)N[N+](=O)[O-])cc1 + ClCl (chlorine) -> Nc1ccc(NC(=S)N[N+](=O)[O-])cc1Cl + Cl (hydrogen chloride); broken C-H in Nc1ccc(NC(=S)N[N+](=O)[O-])cc1 476.0, Cl-Cl in ClCl (chlorine) 242.0; formed C-Cl in Nc1ccc(NC(=S)N[N+](=O)[O-])cc1Cl 411.4, H-Cl in Cl (hydrogen chloride) 431.1; ΔH 718.0 - 842.5 = -124.5 kJ/mol

CS(=O)(=O)c1cccc(C=CC#N)c1 + S (hydrogen sulfide) -> N#CC=CS + CS(=O)(=O)c1ccccc1 (methylsulfonylbenzene); broken C-C in CS(=O)(=O)c1cccc(C=CC#N)c1 499.5, S-H in S (hydrogen sulfide) 380.5; formed C-S in N#CC=CS 382.0, C-H in CS(=O)(=O)c1ccccc1 (methylsulfonylbenzene) 473.7; ΔH 880.0 - 855.7 = 24.3 kJ/mol

COC(C(=O)O)C(=O)O + CCl (chloromethane) -> CC(=O)O (acetic acid) + COC(Cl)C(=O)O; broken C-C in COC(C(=O)O)C(=O)O 323.0, C-Cl in CCl (chloromethane) 349.7; formed C-C in CC(=O)O (acetic acid) 392.3, C-Cl in COC(Cl)C(=O)O 296.6; ΔH 672.7 - 688.9 = -16.2 kJ/mol